**Conformers (calculated, gas phase, atoms numbered as in the SMILES, hydrogens last, from a machine-learned potential, ±0.004 eV)**

COC(=O)c1ncc[nH]1:

conformer: shape | relative energy (eV)
1: C1-O2-C3-O4 0°; O2-C3-C5-N6 0° | 0.000
2: C1-O2-C3-O4 0°; O2-C3-C5-N6 -180° | 0.086
3: C1-O2-C3-O4 180°; O2-C3-C5-N6 0° | 0.219

C[C@H](CNN)[C@H]1CCCO1:

1: C1-C2-C3-N4 169°; C2-C3-N4-N5 -79°; C3-N4-N5-H18 87°; C1-C2-C6-C7 -60° | 0.000
2: C1-C2-C3-N4 -53°; C2-C3-N4-N5 -173°; C3-N4-N5-H18 33°; C1-C2-C6-C7 -59°; hydrogen bond N4-H···O10 2.15 Å | 0.017
3: C1-C2-C3-N4 63°; C2-C3-N4-N5 75°; C3-N4-N5-H18 -88°; C1-C2-C6-C7 -59° | 0.017
4: C1-C2-C3-N4 72°; C2-C3-N4-N5 78°; C3-N4-N5-H18 26°; C1-C2-C6-C7 68° | 0.018
5: C1-C2-C3-N4 60°; C2-C3-N4-N5 -176°; C3-N4-N5-H18 32°; C1-C2-C6-C7 -175° | 0.029

C[C@H](CNN)[C@@H]1CCCO1:

1: C1-C2-C3-N4 178°; C2-C3-N4-N5 -72°; C3-N4-N5-H18 86°; C1-C2-C6-C7 56° | 0.000
2: C1-C2-C3-N4 177°; C2-C3-N4-N5 -173°; C3-N4-N5-H18 -86°; C1-C2-C6-C7 64° | 0.011
3: C1-C2-C3-N4 -50°; C2-C3-N4-N5 -172°; C3-N4-N5-H18 32°; C1-C2-C6-C7 -175°; hydrogen bond N4-H···O10 2.17 Å | 0.013
4: C1-C2-C3-N4 63°; C2-C3-N4-N5 74°; C3-N4-N5-H18 81°; C1-C2-C6-C7 -60° | 0.019
5: C1-C2-C3-N4 68°; C2-C3-N4-N5 -175°; C3-N4-N5-H18 31°; C1-C2-C6-C7 -176° | 0.026

C=CCC[C@H](C)OC(=O)CCCl:

1: C1-C2-C3-C4 -114°; C2-C3-C4-C5 63°; C3-C4-C5-C6 -179°; C4-C5-O7-C8 -154°; C5-O7-C8-O9 -1° | 0.000
2: C1-C2-C3-C4 -113°; C2-C3-C4-C5 67°; C3-C4-C5-C6 -175°; C4-C5-O7-C8 -155°; C5-O7-C8-O9 -1° | 0.010
3: C1-C2-C3-C4 -117°; C2-C3-C4-C5 179°; C3-C4-C5-C6 -179°; C4-C5-O7-C8 -104°; C5-O7-C8-O9 0° | 0.042
4: C1-C2-C3-C4 0°; C2-C3-C4-C5 178°; C3-C4-C5-C6 -177°; C4-C5-O7-C8 -149°; C5-O7-C8-O9 -1° | 0.043
5: C1-C2-C3-C4 124°; C2-C3-C4-C5 -58°; C3-C4-C5-C6 -65°; C4-C5-O7-C8 -82°; C5-O7-C8-O9 0° | 0.053

CC(=O)c1ccc2ccc([N+](=O)[O-])nc2c1:

1: C1-C2-C4-C5 -180°; C9-C10-N11-O12 -180° | 0.000
2: C1-C2-C4-C5 1°; C9-C10-N11-O12 0° | 0.071

O/N=C/[C@H]1CCC[C@H]2CSCN[C@H]2C1:

1: H15-O1-N2-C3 179°; N2-C3-C4-C5 119°; C7 on C8 axial; C14 on C13 equatorial | 0.000
2: H15-O1-N2-C3 -180°; N2-C3-C4-C5 -120°; C7 on C8 axial; C14 on C13 equatorial | 0.007
3: H15-O1-N2-C3 -180°; N2-C3-C4-C5 -5°; C7 on C8 axial; C14 on C13 equatorial | 0.022
4: H15-O1-N2-C3 180°; N2-C3-C4-C5 -119° | 0.049